Enthalpies of isomers, calculated (isolated molecules, 298.15 K):

C16H22N4O2S (±0.3 kcal/mol):

isomer: relative enthalpy (kcal/mol)
N#C[C@@H]1CNCNC[C@@H]2CC[C@@H](S(=O)(=O)c3ccccn3)C[C@@H]21: 0.0
N#C[C@@H]1CNCNC[C@@H]2CC[C@H](S(=O)(=O)c3ccccn3)C[C@@H]21: 1.0
N#C[C@@H]1CNCNC[C@@H]2CC[C@H](S(=O)(=O)c3ccccn3)C[C@H]21: 1.1
N#C[C@@H]1CNCNC[C@@H]2CC[C@@H](S(=O)(=O)c3ccccn3)C[C@H]21: 2.0

C10H11F (±0.2 kcal/mol):

F[C@@H]1C[C@H]1Cc1ccccc1: 0.0
F[C@@H]1C[C@@H]1Cc1ccccc1: 0.0

C4H9FN2 (±0.17 kcal/mol):

C/N=C(/CN)CF: 0.0
C/N=C(\CN)CF: 1.0

C10H17NO2 (±0.6 kcal/mol):

NC(=O)[C@@H]1CC[C@H]2OCCC[C@@H]2C1: 0.0
CC(=O)N[C@@H]1CCC[C@H]2CC[C@]21O: 14.6
CC(=O)CN[C@@H]1CCC[C@@H](C=O)C1: 24.8
C1C[C@@H]2CC[C@H]3NCOC[C@@]23CO1: 36.2
C1CC[C@@H]2CO[C@H]3CNC[C@@]23OC1: 38.4
O=[N+]([O-])[C@@H]1CC[C@H]2CCCC[C@@H]2C1: 60.0

C11H10N2O4 (±0.3 kcal/mol):

CC(=O)O/N=C/C=C/c1ccc([N+](=O)[O-])cc1: 0.0
CC(=O)O/N=C\C=C\c1ccc([N+](=O)[O-])cc1: 0.3
CC(=O)O/N=C/C=C\c1ccc([N+](=O)[O-])cc1: 2.7
CC(=O)O/N=C\C=C/c1ccc([N+](=O)[O-])cc1: 3.4

C4H11NO2 (±0.3 kcal/mol):

NCC(CO)CO: 0.0
COOCN(C)C: 70.7